Conformers (calculated, isolated molecules, atoms numbered as in the SMILES, hydrogens last, ±0.4 kJ/mol)

CC(=O)N[C@@]1(C#N)[C@@H](C(F)(F)F)C[C@H](OCF)[C@@H]2C[C@@H]21

{"conformer": "1", "shape": "C1-C2-N4-C5 175°; C2-N4-C5-C6 159°; C5-C8-C9-F10 78°; C13-C14-O15-C16 170°; C14-O15-C16-F17 -70°", "relative_energy_kj_per_mol": 0.0}
{"conformer": "2", "shape": "C1-C2-N4-C5 -170°; C2-N4-C5-C6 54°; C5-C8-C9-F10 75°; C13-C14-O15-C16 172°; C14-O15-C16-F17 -69°", "relative_energy_kj_per_mol": 0.7}
{"conformer": "3", "shape": "C1-C2-N4-C5 -169°; C2-N4-C5-C6 53°; C5-C8-C9-F10 -167°; C13-C14-O15-C16 171°; C14-O15-C16-F17 -69°", "relative_energy_kj_per_mol": 0.8}
{"conformer": "4", "shape": "C1-C2-N4-C5 -179°; C2-N4-C5-C6 157°; C5-C8-C9-F10 -43°; C13-C14-O15-C16 153°; C14-O15-C16-F17 71°", "relative_energy_kj_per_mol": 4.0}
{"conformer": "5", "shape": "C1-C2-N4-C5 175°; C2-N4-C5-C6 159°; C5-C8-C9-F10 -43°; C13-C14-O15-C16 93°; C14-O15-C16-F17 -73°", "relative_energy_kj_per_mol": 4.2}

NCC(=O)/C=C/[C@@H]1CO1

{"conformer": "1", "shape": "H10-N1-C2-C3 -55°; N1-C2-C3-O4 2°; C2-C3-C5-C6 -178°; C5-C6-C7-C8 69°", "relative_energy_kj_per_mol": 0.0}
{"conformer": "2", "shape": "H10-N1-C2-C3 46°; N1-C2-C3-O4 -6°; C2-C3-C5-C6 -1°; C5-C6-C7-C8 -150°", "relative_energy_kj_per_mol": 0.2}
{"conformer": "3", "shape": "H10-N1-C2-C3 -19°; N1-C2-C3-O4 10°; C2-C3-C5-C6 -178°; C5-C6-C7-C8 69°; hydrogen bond N1-H···O4 2.18 Å", "relative_energy_kj_per_mol": 2.3}
{"conformer": "4", "shape": "H10-N1-C2-C3 75°; N1-C2-C3-O4 -141°; C2-C3-C5-C6 -179°; C5-C6-C7-C8 69°", "relative_energy_kj_per_mol": 9.4}

NCC(=O)/C=C\[C@@H]1CO1

{"conformer": "1", "shape": "H10-N1-C2-C3 -60°; N1-C2-C3-O4 0°; C2-C3-C5-C6 -167°; C5-C6-C7-C8 -139°", "relative_energy_kj_per_mol": 0.0}
{"conformer": "2", "shape": "H10-N1-C2-C3 -141°; N1-C2-C3-O4 9°; C2-C3-C5-C6 -166°; C5-C6-C7-C8 -140°", "relative_energy_kj_per_mol": 2.6}
{"conformer": "3", "shape": "H10-N1-C2-C3 66°; N1-C2-C3-O4 14°; C2-C3-C5-C6 92°; C5-C6-C7-C8 56°", "relative_energy_kj_per_mol": 10.6}

N#CCC(=S)CC(F)(F)F

{"conformer": "1", "shape": "C2-C3-C4-S5 133°; C3-C4-C6-C7 -68°; C4-C6-C7-F8 -175°", "relative_energy_kj_per_mol": 0.0}
{"conformer": "2", "shape": "C2-C3-C4-S5 83°; C3-C4-C6-C7 63°; C4-C6-C7-F8 175°", "relative_energy_kj_per_mol": 11.7}

NCNC(=O)c1cccc(S)c1

{"conformer": "1", "shape": "H13-N1-C2-N3 58°; N1-C2-N3-C4 67°; C2-N3-C4-O5 3°; N3-C4-C6-C7 -19°; C9-C10-S11-H21 -179°", "relative_energy_kj_per_mol": 0.0}
{"conformer": "2", "shape": "H13-N1-C2-N3 56°; N1-C2-N3-C4 71°; C2-N3-C4-O5 -2°; N3-C4-C6-C7 21°; C9-C10-S11-H21 -177°", "relative_energy_kj_per_mol": 0.7}
{"conformer": "3", "shape": "H13-N1-C2-N3 -60°; N1-C2-N3-C4 67°; C2-N3-C4-O5 4°; N3-C4-C6-C7 156°; C9-C10-S11-H21 1°", "relative_energy_kj_per_mol": 1.4}
{"conformer": "4", "shape": "H13-N1-C2-N3 -168°; N1-C2-N3-C4 -73°; C2-N3-C4-O5 -7°; N3-C4-C6-C7 20°; C9-C10-S11-H21 178°", "relative_energy_kj_per_mol": 4.5}
{"conformer": "5", "shape": "H13-N1-C2-N3 159°; N1-C2-N3-C4 164°; C2-N3-C4-O5 -3°; N3-C4-C6-C7 20°; C9-C10-S11-H21 178°", "relative_energy_kj_per_mol": 8.2}

CC(=O)OCC(=O)c1cccc(N(C)C)c1

{"conformer": "1", "shape": "C1-C2-O4-C5 172°; C2-O4-C5-C6 -75°; O4-C5-C6-O7 1°; C5-C6-C8-C9 2°; C11-C12-N13-C14 -164°", "relative_energy_kj_per_mol": 0.0}
{"conformer": "2", "shape": "C1-C2-O4-C5 -172°; C2-O4-C5-C6 75°; O4-C5-C6-O7 -1°; C5-C6-C8-C9 0°; C11-C12-N13-C14 -164°", "relative_energy_kj_per_mol": 0.1}
{"conformer": "3", "shape": "C1-C2-O4-C5 -172°; C2-O4-C5-C6 76°; O4-C5-C6-O7 -2°; C5-C6-C8-C9 -179°; C11-C12-N13-C14 18°", "relative_energy_kj_per_mol": 3.3}
{"conformer": "4", "shape": "C1-C2-O4-C5 -178°; C2-O4-C5-C6 60°; O4-C5-C6-O7 -152°; C5-C6-C8-C9 25°; C11-C12-N13-C14 165°", "relative_energy_kj_per_mol": 6.2}
{"conformer": "5", "shape": "C1-C2-O4-C5 -179°; C2-O4-C5-C6 128°; O4-C5-C6-O7 122°; C5-C6-C8-C9 -20°; C11-C12-N13-C14 -164°", "relative_energy_kj_per_mol": 6.5}